## Tautomeric equilibria (computed, gas phase, 298.15 K, ±3 kJ/mol)

| tautomer A | tautomer B | ΔH (A to B) (kJ/mol) | ΔG (A to B) (kJ/mol) | B at equilibrium (%) |
| --- | --- | --- | --- | --- |
| CCC(N)C(=O)NCC(=O)OC | CCC(=N)C(O)NCC(=O)OC | 90 | 91 | <1 |
| CCC(N)C(=O)NCC(=O)OC | CCC(=N)C(O)NC=C(O)OC | 181 | 183 | <1 |
| CCC(N)C(=O)NCC(=O)OC | CCC(N)=C(O)NC=C(O)OC | 202 | 202 | <1 |
| CCC(N)C(=O)NCC(=O)OC | CCC(N)=C(O)NCC(=O)OC | 107 | 106 | <1 |
| CC(=O)Oc1ccc2ccc(N(C)C)cc2n1 | C=C(O)Oc1ccc2ccc(N(C)C)cc2n1 | 80 | 84 | <1 |
| CC(=O)Nc1cscc1S | C=C(O)Nc1cscc1S | 106 | 108 | <1 |
| CC(=O)Nc1cscc1S | CC(=O)NC1=CSCC1=S | 24 | 25 | <1 |
| CC(=O)Nc1cscc1S | CC(O)=NC1=CSCC1=S | 88 | 91 | <1 |
| CC(=O)Nc1cscc1S | C=C(O)NC1=CSCC1=S | 135 | 138 | <1 |
| C#Cc1cc(C(C)(C)C)n[nH]1 | C#Cc1cc(C(C)(C)C)[nH]n1 | 4 | 4 | 18 |
| COC(=O)C(N)C(=O)NCc1ccc(F)cc1 | COC(=O)C(N)=C(O)NCc1ccc(F)cc1 | 29 | 32 | <1 |
| COC(=O)C(N)C(=O)NCc1ccc(F)cc1 | COC(O)=C(N)C(=O)NCc1ccc(F)cc1 | 37 | 39 | <1 |
| COC(=O)C(N)C(=O)NCc1ccc(F)cc1 | COC(O)=C(N)C(O)=NCc1ccc(F)cc1 | 129 | 128 | <1 |
| COC(=O)C(N)C(=O)NCc1ccc(F)cc1 | COC(=O)C(N)C(O)=NCc1ccc(F)cc1 | 61 | 60 | <1 |
| COc1nc(C(C)=O)cs1 | C=C(O)c1csc(OC)n1 | 46 | 49 | <1 |
| CSCC(=O)C(=O)Cc1ccc([N+](=O)[O-])cc1 | CSC=C(O)C(O)=Cc1ccc([N+](=O)[O-])cc1 | 47 | 47 | <1 |
| CSCC(=O)C(=O)Cc1ccc([N+](=O)[O-])cc1 | CSC=C(O)C(=O)Cc1ccc([N+](=O)[O-])cc1 | 12 | 12 | <1 |
| CSCC(=O)C(=O)Cc1ccc([N+](=O)[O-])cc1 | CSCC(=O)C(O)=Cc1ccc([N+](=O)[O-])cc1 | 2 | 3 | 23 |
| CC(=O)OC(N)(N)C1Cc2cn[nH]c2C(Cl)C1(O)C(=O)O | C=C(O)OC(N)(N)C1Cc2c[nH]nc2C(Cl)C1(O)C(=O)O | 122 | 124 | <1 |
| CC(=O)OC(N)(N)C1Cc2cn[nH]c2C(Cl)C1(O)C(=O)O | CC(=O)OC(N)(N)C1Cc2c[nH]nc2C(Cl)C1(O)C(=O)O | 11 | 10 | 1 |
| CC(=O)OC(N)(N)C1Cc2cn[nH]c2C(Cl)C1(O)C(=O)O | C=C(O)OC(N)(N)C1Cc2cn[nH]c2C(Cl)C1(O)C(=O)O | 125 | 128 | <1 |